# Calculated geometry (gas phase, Å, at the energy minimum)

## COC(=O)C=C=CC(F)(F)F, C6H5F3O2

16
COC(=O)C=C=CC(F)(F)F
C 0.960 -0.606 0.655
H -2.472 2.166 -0.535
H 2.529 0.672 1.166
H -3.327 1.177 0.684
F 2.160 -0.857 -1.751
C 2.071 0.033 0.424
H -0.159 -2.246 1.288
H -3.186 0.591 -0.983
C -0.158 -1.246 0.878
C -1.494 -0.675 0.577
C -2.694 1.161 -0.199
O -1.423 0.576 0.113
F 4.024 -0.539 -0.719
F 2.904 1.143 -1.453
O -2.519 -1.286 0.740
C 2.784 -0.064 -0.886

Rotational constants (GHz): 2.415, 0.494, 0.452

## Fc1cc(C2CC2)[nH]n1, C6H7FN2

16
Fc1cc(C2CC2)[nH]n1
H -1.558 -0.480 1.497
F -0.838 2.812 -2.438
C -0.679 -1.102 1.573
H -0.850 -2.099 1.950
H 0.884 -1.831 0.184
C 0.124 0.036 -0.584
C 0.626 -0.441 1.889
C -0.498 1.271 -0.595
C 0.357 -0.937 0.490
H 1.344 -0.986 2.482
C -0.384 1.677 -1.932
N 0.235 0.820 -2.709
H 0.631 0.630 2.026
N 0.538 -0.183 -1.851
H 1.028 -0.985 -2.201
H -0.960 1.796 0.220

Rotational constants (GHz): 4.470, 0.983, 0.860

## c1nnnc2c1OCC2, C5H5N3O

14
c1nnnc2c1OCC2
H 0.499 -1.702 1.402
N -1.442 0.493 1.319
H 0.415 -1.834 -1.619
O 1.138 0.006 -1.037
C 0.887 -1.403 -0.739
N -0.982 2.569 0.403
N -1.669 1.813 1.225
H 1.853 -1.867 -0.578
C -0.511 -0.027 0.548
C -0.021 2.067 -0.396
H 0.491 2.767 -1.038
C 0.239 0.721 -0.347
C -0.039 -1.450 0.489
H -0.857 -2.154 0.368

Rotational constants (GHz): 3.921, 1.623, 1.167

## CN1CC[C@H](C(=O)O)CC1=O, C7H11NO3

22
CN1CC[C@H](C(=O)O)CC1=O
C -0.415 1.459 0.358
N 0.833 1.093 0.762
H 1.060 -0.590 -1.493
H -3.111 -2.454 -1.906
H -2.236 0.616 -0.279
C -1.425 -1.799 -1.443
C 1.558 1.972 1.657
O -2.739 -1.940 -1.178
C -0.736 -0.964 -0.397
C 0.772 -1.017 -0.532
H -1.046 0.828 -1.552
C 1.400 -0.237 0.604
O -0.907 2.540 0.639
C -1.184 0.491 -0.522
O -0.902 -2.275 -2.416
H 1.573 1.563 2.670
H 1.066 2.937 1.669
H 2.585 2.080 1.310
H -1.042 -1.345 0.581
H 1.137 -2.043 -0.510
H 2.471 -0.122 0.431
H 1.287 -0.791 1.544

Rotational constants (GHz): 2.314, 0.682, 0.563

## CC(=O)NC/C=C\OS(=O)(=O)O, C5H9NO5S

21
CC(=O)NC/C=C\OS(=O)(=O)O
H -3.426 -0.208 1.529
O 3.358 1.782 0.237
C 1.329 -0.620 -1.619
N -1.195 -1.116 0.709
C -1.332 0.170 1.077
H 0.865 -1.226 0.872
O -0.391 0.960 1.071
H -2.005 -1.707 0.734
O 2.216 -0.072 -0.707
H -2.620 1.027 2.520
O 2.953 1.741 -2.199
C -2.702 0.603 1.522
H 0.633 1.718 0.043
H -0.304 -1.847 -1.927
S 2.537 1.488 -0.871
H 1.528 -0.383 -2.654
C 0.080 -1.667 0.265
H 0.054 -2.738 0.458
O 1.125 2.102 -0.729
H -3.046 1.390 0.854
C 0.343 -1.397 -1.186

Rotational constants (GHz): 1.540, 0.528, 0.446